## Electron affinities of radicals, calculated (gas phase, 298.15 K, ±0.4 kcal/mol)

radical	anion	electron affinity (kcal/mol)
[CH2]S(=O)PC	[CH2-]S(=O)PC	43.2